A molecule relaxed and distorted: calculated positions (Å); atoms in the order of the SMILES, hydrogens last

O=C(Cc1ccc(F)cc1)C[C@H](O)S

3579 meV higher:
atom x y z
O1 -0.751 0.200 2.449
C2 -0.493 0.741 1.509
C3 0.855 1.243 1.248
C4 1.380 0.290 0.119
C5 1.655 0.842 -1.163
C6 2.082 0.153 -2.178
C7 2.245 -1.324 -2.096
F8 2.731 -2.071 -3.114
C9 1.997 -1.894 -0.938
C10 1.537 -1.047 0.274
C11 -1.630 1.094 0.572
C12 -2.810 -0.004 0.485
O13 -3.414 -0.054 1.738
S14 -2.098 -1.388 -0.123
H15 1.500 0.967 2.024
H16 0.858 2.239 0.908
H17 1.740 1.894 -1.253
H18 2.405 0.591 -3.168
H19 1.953 -2.865 -0.693
H20 1.126 -1.331 1.197
H21 -1.908 2.059 0.813
H22 -1.184 1.233 -0.590
H23 -3.662 0.539 -0.081
H24 -2.668 -0.071 2.509
H25 -3.339 -2.010 -0.197

Relaxed:
atom x y z
O1 -0.765 0.116 2.540
C2 -0.536 0.744 1.525
C3 0.870 1.174 1.171
C4 1.380 0.329 0.027
C5 1.712 0.898 -1.201
C6 2.164 0.112 -2.256
C7 2.272 -1.251 -2.060
F8 2.708 -2.018 -3.071
C9 1.946 -1.854 -0.858
C10 1.497 -1.053 0.185
C11 -1.633 1.124 0.551
C12 -2.804 0.147 0.526
O13 -3.414 -0.001 1.770
S14 -2.189 -1.437 -0.176
H15 1.489 1.056 2.057
H16 0.864 2.224 0.876
H17 1.623 1.967 -1.337
H18 2.428 0.540 -3.211
H19 2.038 -2.923 -0.751
H20 1.226 -1.508 1.128
H21 -2.009 2.100 0.873
H22 -1.215 1.246 -0.448
H23 -3.568 0.521 -0.151
H24 -2.707 -0.206 2.397
H25 -3.376 -2.048 -0.109